Geometry (computed, gas phase, Å, at the energy minimum)

28
C12H16
H -1.94 -1.88 1.54
H 0.97 -0.08 -1.29
H 4.49 0.48 -0.14
H -0.14 1.90 0.74
H 2.69 -0.67 1.15
H 0.17 -0.98 1.50
C -2.25 -1.25 0.71
C -3.05 0.34 -1.41
C -1.33 -0.36 0.15
H -4.96 -0.62 -1.23
H 2.57 1.69 1.63
C -1.75 0.43 -0.92
C 1.17 -0.61 -0.35
H 2.05 2.05 -0.01
C 0.48 1.13 1.19
H -4.24 -2.04 0.67
C 1.96 1.32 0.80
C -3.95 -0.55 -0.84
H -3.35 0.96 -2.25
C -3.55 -1.34 0.22
H -1.06 1.13 -1.37
H 3.39 0.64 -1.51
C 3.63 0.03 -0.64
H 1.22 -1.67 -0.57
H 0.33 1.20 2.27
C 2.43 -0.04 0.29
C 0.08 -0.27 0.67
H 3.92 -0.96 -0.99
SMILES: C[C@H]1CC[C@@H](c2ccccc2)C1

19
C5H9NO4
O -0.95 -2.34 0.18
H 1.81 -2.30 -1.22
H 0.30 3.05 0.34
C 1.42 -2.34 -0.20
N 0.81 1.05 0.38
C 0.00 2.13 -0.15
O -1.67 1.88 1.50
C 0.02 -2.91 -0.26
H 0.80 0.92 1.38
H -2.06 2.69 -0.38
H -1.76 0.93 -0.36
C -1.47 1.89 0.09
O 0.66 -0.22 -1.51
H -0.05 -3.90 -0.73
H -2.50 1.43 1.69
O 1.45 -1.08 0.42
C 0.93 -0.09 -0.34
H 2.05 -3.01 0.39
H 0.20 2.21 -1.21
SMILES: O=CCOC(=O)NCCO

26
C10H14O2
C -0.62 0.89 2.75
C 2.02 -2.27 -1.49
H 1.28 1.89 0.03
H -1.86 1.32 0.34
H -1.73 -0.39 0.67
H 0.10 2.87 0.91
C -1.85 -0.05 -2.02
C 1.58 -0.92 -1.68
C -1.16 0.48 0.35
O -0.06 -2.07 -0.71
C 0.99 -2.92 -0.90
H -1.55 -0.33 -3.05
H -1.31 1.74 2.79
H 0.16 1.05 3.49
H -0.21 1.14 -1.49
C -0.04 0.76 1.35
C 0.32 -0.85 -1.19
H 2.13 -0.10 -2.12
H 0.64 -0.10 1.34
C 0.76 2.00 0.98
H -1.18 -0.00 3.03
O -3.01 0.02 -1.71
H 2.97 -2.70 -1.75
H 1.51 2.22 1.74
H 0.84 -3.93 -0.57
C -0.69 0.24 -1.08
SMILES: CC(C)C[C@H](C=O)c1ccco1

27
C10H14O2S
H 0.70 0.75 -2.83
C 0.85 -0.22 0.96
H -2.18 0.36 -0.66
H 0.06 -3.48 -3.59
H 1.29 -1.30 -4.39
H -1.07 -1.11 0.98
H 1.20 -1.01 0.29
C 0.31 -0.25 -2.70
O -0.00 0.98 3.80
C -0.67 -0.11 0.81
H -1.57 -0.25 3.73
C -0.55 -0.57 -1.69
C -0.96 0.51 3.22
H 1.19 1.88 2.34
H 1.09 -0.55 1.97
H -1.03 1.87 1.60
H -2.42 0.77 1.71
C -1.08 0.32 -0.61
C -1.34 0.85 1.81
C 0.63 -1.35 -3.54
C 0.00 -2.50 -3.15
S -0.98 -2.24 -1.76
H 1.53 1.33 -0.39
C 1.67 1.03 0.65
O 1.33 2.16 1.43
H -0.73 1.34 -0.80
H 2.73 0.78 0.78
SMILES: O=CC[C@H](CCO)Cc1cccs1